Bond lengths and angles, computed (isolated molecules, atoms numbered as in the SMILES, hydrogens last)

**NS(=O)(=O)[C@]1(/C=C/c2ccn[nH]2)CC[C@@]1(/C=N\O)C(F)(F)F**

bond	length (Å)
N1-S2	1.623
S2=O3	1.428
S2=O4	1.426
S2-C5	1.825
C5-C6	1.490
C6=C7	1.338
C7-C8	1.450
C8:C9	1.383
C9:C10	1.407
C10:N11	1.329
N11:N12	1.343
C5-C13	1.555
C13-C14	1.539
C14-C15	1.553
C15-C16	1.511
C16=N17	1.273
N17-O18	1.411
C15-C19	1.530
C19-F20	1.338
C19-F21	1.340
C19-F22	1.333
C15-C5	1.581
N12:C8	1.358

angle	value (degrees)
N1-S2-O3	108.1
N1-S2-O4	106.1
N1-S2-C5	108.5
O3-S2-O4	121.2
O3-S2-C5	106.9
O4-S2-C5	105.5
S2-C5-C6	108.9
S2-C5-C13	105.0
S2-C5-C15	113.4
C6-C5-C13	120.3
C6-C5-C15	119.0
C13-C5-C15	88.5
C5-C6-C7	123.0
C6-C7-C8	124.5

**NS(=O)(=O)[C@]1(/C=N/O)CN[C@](O)(CO)O[C@@H]1NO**

bond	length (Å)
N1-S2	1.632
S2=O3	1.431
S2=O4	1.429
S2-C5	1.812
C5-C6	1.499
C6=N7	1.272
N7-O8	1.393
C5-C9	1.556
C9-N10	1.447
N10-C11	1.436
C11-O12	1.404
C11-C13	1.520
C13-O14	1.408
C11-O15	1.410
O15-C16	1.408
C16-N17	1.448
N17-O18	1.433
C16-C5	1.539

angle	value (degrees)
N1-S2-O3	105.8
N1-S2-O4	111.8
N1-S2-C5	103.0
O3-S2-O4	119.7
O3-S2-C5	106.6
O4-S2-C5	108.6
S2-C5-C6	107.0
S2-C5-C9	107.7
S2-C5-C16	114.1
C6-C5-C9	107.6
C6-C5-C16	113.8
C9-C5-C16	106.3
C5-C6-N7	119.9
C6-N7-O8	111.0

**NS(=O)(=O)[C@]1(/C=N\O)CN[C@](O)(CO)O[C@H]1NO**

bond	length (Å)
N1-S2	1.643
S2=O3	1.430
S2=O4	1.426
S2-C5	1.818
C5-C6	1.513
C6=N7	1.275
N7-O8	1.392
C5-C9	1.551
C9-N10	1.456
N10-C11	1.420
C11-O12	1.400
C11-C13	1.518
C13-O14	1.413
C11-O15	1.437
O15-C16	1.409
C16-N17	1.449
N17-O18	1.436
C16-C5	1.553

angle	value (degrees)
N1-S2-O3	107.4
N1-S2-O4	108.3
N1-S2-C5	103.0
O3-S2-O4	120.9
O3-S2-C5	109.2
O4-S2-C5	106.6
S2-C5-C6	105.3
S2-C5-C9	107.0
S2-C5-C16	110.5
C6-C5-C9	117.2
C6-C5-C16	107.3
C9-C5-C16	109.5
C5-C6-N7	131.5
C6-N7-O8	114.0

**NS(=O)(=O)[C@]1(CC(=O)c2ccccc2)C[C@H](O)CCN1**

bond	length (Å)
N1-S2	1.623
S2=O3	1.434
S2=O4	1.432
S2-C5	1.855
C5-C6	1.531
C6-C7	1.514
C7=O8	1.216
C7-C9	1.494
C9:C10	1.396
C10:C11	1.390
C11:C12	1.390
C12:C13	1.393
C13:C14	1.386
C5-C15	1.530
C15-C16	1.525
C16-O17	1.431
C16-C18	1.535
C18-C19	1.519
C19-N20	1.465
N20-C5	1.453
C14:C9	1.397

angle	value (degrees)
N1-S2-O3	107.5
N1-S2-O4	106.5
N1-S2-C5	108.3
O3-S2-O4	120.6
O3-S2-C5	107.3
O4-S2-C5	106.2
S2-C5-C6	102.7
S2-C5-C15	110.3
S2-C5-N20	106.8
C6-C5-C15	110.9
C6-C5-N20	113.4
C15-C5-N20	112.2
C5-C6-C7	116.2
C6-C7-O8	122.5